Computed bonds broken and formed (gas phase, 298.15 K, bond dissociation enthalpies in kcal/mol, from a machine-learned potential, ±0.6 kcal/mol)

COC(=O)CC(=O)OC(=O)CN + C → COC(=O)CC(=O)OC + NCC=O; broken O-C in COC(=O)CC(=O)OC(=O)CN 91.3, C-H in C 104.7; formed O-C in COC(=O)CC(=O)OC 88.9, C-H in NCC=O 88.9; ΔH 196.0 - 177.8 = 18.2 kcal/mol